## Geometry (computed, isolated molecules, Å, at the energy minimum)

26
C7H14N2O2S
C -0.4812 -0.7027 0.6464
H 2.1389 0.8306 0.3017
H -1.9712 1.7892 0.6496
H -0.3830 -1.7900 0.6048
H 0.3134 1.9170 -0.1778
H 0.9056 1.4401 -1.7718
C 0.1845 -0.2988 1.9474
H -0.0984 -0.9410 2.7860
O -0.1088 1.0533 2.2270
S -1.4611 1.3447 -1.6422
C 0.5165 -0.1999 -0.4125
H -3.3451 1.1231 -0.2424
O 0.5303 -1.2069 -1.4003
C -1.9610 -0.3744 0.4478
H 1.8499 -1.4394 1.7917
H 1.5000 -1.9387 -3.0021
N 1.6060 -0.4617 1.6884
C 0.2018 1.1867 -0.9796
H 0.4948 1.3290 2.9222
H -2.4796 -0.5345 1.3971
H -2.3674 -1.0893 -0.2682
C -2.2760 1.0236 -0.0623
N 1.8077 -0.1243 0.3015
H 2.4117 -0.7058 -2.1096
C 1.4237 -0.9925 -2.4745
H 1.0478 -0.2373 -3.1680

Structure: CO[C@@]12CSCC[C@@H]1[C@H](O)NN2

26
C7H14N2O2S
H 1.4966 -0.2018 -3.1927
O -0.6774 -1.1651 0.2934
H -0.8370 2.3565 1.9463
C -1.4090 1.5343 0.1875
H -0.3232 -2.2196 2.0605
H 0.6539 1.7971 -0.2140
C 0.2328 -0.0991 0.5942
H 0.4062 -2.9084 0.5863
H -0.4084 -0.1635 2.5173
H -0.6993 -0.2497 -2.0190
O -2.5319 0.8143 -0.2336
H -1.6047 2.5715 -0.0772
C 1.6849 -0.5352 0.4883
S 2.0436 -1.2094 -1.1525
H -2.3344 -0.1159 -0.0736
C -0.0919 1.0148 -0.3912
H -0.3003 1.3999 -2.4924
N -0.0646 0.5320 1.8668
H -1.3468 -2.9851 0.8393
N -1.1816 1.4563 1.6373
C 1.4186 0.1567 -2.1674
H 1.9365 -1.3125 1.2088
C -0.4586 -2.3782 0.9870
C -0.0130 0.5745 -1.8376
H 2.0939 1.0079 -2.0594
H 2.3150 0.3278 0.6976

Structure: CO[C@@]12CSCC[C@H]1[C@@H](O)NN2

22
C4H11BO5S
S -1.4777 -1.4989 -0.6258
H -2.1734 -3.7454 -0.5771
H -0.4351 -3.6183 -0.9504
C -0.2713 2.4837 -1.0891
C -1.2414 -3.2495 -0.3182
O -2.4283 -1.0225 0.4274
H 1.0128 1.7231 2.2122
O 2.6689 0.8043 -0.3027
H -0.6797 2.7760 -2.0513
H 0.8835 -1.2597 -0.8275
O 1.8511 1.6695 1.7384
H -1.0167 -3.3958 0.7361
C 0.1765 0.5264 0.1676
C 0.1614 -0.9846 -0.0591
H 0.3756 -1.5056 0.8745
O -0.2891 1.0678 -1.0542
O -0.6534 0.8869 1.2506
B 1.6480 1.0394 0.5595
H 0.7511 2.8652 -1.0079
H -0.8800 2.9034 -0.2890
H -1.4878 0.3924 1.1591
H 3.5048 1.1422 0.0269

Structure: CO[C@@](O)(C[S@@](C)=O)B(O)O

22
C4H11BO5S
H -0.2802 -0.7082 3.4278
H 0.2917 -1.6537 2.0456
C 0.2678 -0.6578 2.4922
H 1.1689 0.0700 -1.2817
S -0.6646 -1.3853 -0.7917
O -0.4317 0.2599 1.6641
H 0.9521 -2.7129 -1.9403
O 1.4754 1.4063 0.9480
H 0.3034 -1.3813 -2.9585
C 0.0623 -2.1595 -2.2373
H -2.0514 1.6042 1.1661
H 1.2826 -0.3127 2.6836
H -0.6808 -2.8386 -2.6465
B -0.7296 1.7609 -0.2006
H 1.2501 2.2795 1.2777
C 0.7645 -0.3681 -0.3702
O -0.2819 2.3548 -1.3362
C 0.2839 0.7527 0.5428
H -0.9401 2.9441 -1.7098
O -1.6868 -0.4240 -1.2874
H 1.5213 -0.9867 0.1141
O -1.8771 2.1565 0.3984

Structure: CO[C@@](O)(C[S@](C)=O)B(O)O

18
C4H9F3NP
C 0.7304 -1.6425 1.4654
H 0.8628 -0.7242 -0.8464
H 0.3014 -2.1766 2.3110
P -1.1440 0.6119 -1.2503
C 0.2721 -0.0379 -0.2439
H 1.6237 -1.1023 1.8132
H 0.0954 0.7909 2.3248
F -0.8822 1.7517 -3.6353
F 0.4164 2.5800 -2.1189
F 0.9008 0.6980 -3.0439
H -1.3529 -0.5447 -2.0280
H -1.4772 0.8560 1.5035
H 0.9236 0.8023 0.0443
C -0.1195 1.4383 -2.5799
H 1.0344 -2.3698 0.7156
C -0.7303 0.1844 1.9223
H -1.1866 -0.3684 2.7409
N -0.2686 -0.7470 0.9056

Structure: CN(C)C[P@@H]C(F)(F)F

24
C6H7FN6O4
C -1.0181 -1.0519 -1.1364
H 2.4858 0.4106 3.9388
H 0.4797 1.3861 3.9428
F -2.9413 -1.0925 -5.4348
C -0.1374 0.1069 -1.2352
C -2.6542 -1.4292 -4.2048
C 2.3880 1.4954 3.9945
N -2.6259 -2.4348 -2.4155
C -1.7969 -1.3888 -2.3255
N -3.2008 -2.4809 -3.6429
H -2.8343 -3.1202 -1.7108
H -0.1038 0.6670 -2.1638
C 2.0184 1.9420 0.6568
O 2.6986 2.0376 2.7234
N -1.7879 -0.7131 -3.4671
H 0.0544 -0.8203 0.9033
N 0.5628 0.4145 -0.2092
N -1.2080 -1.8355 -0.1215
O -0.5305 -1.6034 1.0212
O 1.3565 1.5292 -0.4583
O 1.1337 1.8741 4.4490
H 2.6609 2.7857 0.4458
H 3.1255 1.9285 4.6616
N 1.8748 1.3930 1.7885

Structure: OCO/N=C/O/N=C/C(=N\O)c1nc(F)n[nH]1